## Computed conformers (isolated molecules, atoms numbered as in the SMILES, hydrogens last, ±0.1 kcal/mol)

### C#C[C@@H]1C[C@H](Cl)CO1

| conformer | shape | relative energy (kcal/mol) |
| --- | --- | --- |
| 1 | differs in other angles | 0.00 |
| 2 | differs in other angles | 1.00 |

15
C#C[C@@H]1C[C@H](Cl)CO1 conformer 1, 0.00 kcal/mol
C 2.512 -1.429 0.526
C 1.372 -1.077 0.698
C -0.019 -0.644 0.876
C -0.817 -0.703 -0.451
C -1.153 0.766 -0.718
Cl -1.058 1.211 -2.437
C -0.130 1.502 0.131
O -0.080 0.717 1.309
H 3.518 -1.736 0.383
H -0.482 -1.238 1.661
H -0.204 -1.102 -1.255
H -1.711 -1.313 -0.357
H -2.159 1.011 -0.393
H -0.427 2.510 0.405
H 0.839 1.523 -0.377

15
C#C[C@@H]1C[C@H](Cl)CO1 conformer 2, 1.00 kcal/mol
C -2.414 -0.724 1.726
C -1.734 -0.315 0.820
C -0.933 0.156 -0.310
C 0.188 -0.822 -0.723
C 1.450 -0.151 -0.205
Cl 1.759 -0.590 1.501
C 1.079 1.313 -0.322
O -0.289 1.386 0.038
H -3.002 -1.074 2.537
H -1.602 0.338 -1.154
H 0.041 -1.820 -0.324
H 0.245 -0.878 -1.810
H 2.343 -0.415 -0.761
H 1.227 1.635 -1.360
H 1.642 1.961 0.344

### C#C[C@@H]1C[C@@H](F)CO1

| conformer | shape | relative energy (kcal/mol) |
| --- | --- | --- |
| 1 | differs in other angles | 0.00 |
| 2 | differs in other angles | 0.05 |

15
C#C[C@@H]1C[C@@H](F)CO1 conformer 1, 0.00 kcal/mol
C -2.555 0.035 -1.310
C -1.725 0.325 -0.486
C -0.691 0.673 0.501
C 0.658 0.999 -0.173
C 1.477 -0.280 0.011
F 2.533 -0.034 0.883
C 0.498 -1.243 0.652
O -0.415 -0.422 1.364
H -3.297 -0.222 -2.025
H -1.050 1.486 1.127
H 1.165 1.807 0.348
H 0.537 1.270 -1.218
H 1.913 -0.661 -0.909
H -0.026 -1.814 -0.122
H 0.978 -1.918 1.355

15
C#C[C@@H]1C[C@@H](F)CO1 conformer 2, 0.05 kcal/mol
C -3.241 -0.210 -0.027
C -2.047 -0.361 0.040
C -0.604 -0.534 0.158
C 0.129 0.668 0.750
C 1.538 0.408 0.266
F 2.144 -0.510 1.124
C 1.325 -0.243 -1.092
O -0.029 -0.689 -1.140
H -4.292 -0.087 -0.097
H -0.398 -1.423 0.761
H -0.259 1.583 0.305
H 0.069 0.729 1.833
H 2.178 1.286 0.235
H 2.010 -1.083 -1.210
H 1.478 0.466 -1.905